## Conformers of CSCCCCNC(C)=O (computed, gas phase, atoms numbered as in the SMILES, hydrogens last, from a machine-learned potential, ±0.1 kcal/mol)

conformer,shape,energy above the lowest (kcal/mol)
1,C1-S2-C3-C4 179°; S2-C3-C4-C5 58°; C3-C4-C5-C6 59°; C4-C5-C6-N7 62°; C5-C6-N7-C8 -107°,0.00
2,C1-S2-C3-C4 178°; S2-C3-C4-C5 -59°; C3-C4-C5-C6 -57°; C4-C5-C6-N7 79°; C5-C6-N7-C8 -176°,0.26
3,C1-S2-C3-C4 -173°; S2-C3-C4-C5 94°; C3-C4-C5-C6 -58°; C4-C5-C6-N7 -57°; C5-C6-N7-C8 -77°,0.70
4,C1-S2-C3-C4 66°; S2-C3-C4-C5 61°; C3-C4-C5-C6 178°; C4-C5-C6-N7 -64°; C5-C6-N7-C8 99°,0.71
5,C1-S2-C3-C4 -72°; S2-C3-C4-C5 -178°; C3-C4-C5-C6 -180°; C4-C5-C6-N7 -179°; C5-C6-N7-C8 -81°,0.98